Calculated positions (Å), a relaxed molecule. Atoms in the order of the SMILES, hydrogens last

29
C13H15N
C 1.783 -0.658 -2.871
C 2.396 -1.413 -1.960
C 1.868 -1.714 -0.582
C 0.447 -1.299 -0.376
C 0.015 -0.312 0.423
C -1.436 -0.040 0.555
C -1.967 0.472 1.740
C -3.335 0.694 1.838
N -4.203 0.466 0.848
C -3.688 -0.008 -0.290
C -2.340 -0.271 -0.484
C 0.938 0.527 1.246
C 2.067 1.278 0.592
C 0.875 2.024 1.116
H 0.824 -0.200 -2.673
H 2.231 -0.482 -3.838
H 3.359 -1.850 -2.199
H 2.517 -1.245 0.158
H 1.948 -2.793 -0.416
H -0.290 -1.876 -0.926
H -1.327 0.692 2.581
H -3.755 1.080 2.757
H -4.394 -0.177 -1.093
H -2.000 -0.630 -1.446
H 1.137 0.153 2.244
H 2.997 1.361 1.132
H 2.165 1.181 -0.479
H 0.177 2.421 0.393
H 0.995 2.618 2.009

Bonds of each atom but hydrogen, with their lengths:
C1: C2 1.333, H15 1.081, H16 1.080
C2: C1 1.333, C3 1.506, H17 1.084
C3: C2 1.506, C4 1.495, H18 1.090, H19 1.095
C4: C3 1.495, C5 1.341, H20 1.086
C5: C4 1.341, C6 1.482, C12 1.494
C6: C5 1.482, C7 1.396, C11 1.396
C7: C6 1.396, C8 1.389, H21 1.079
C8: C7 1.389, N9 1.336, H22 1.082
N9: C8 1.336, C10 1.336
C10: N9 1.336, C11 1.387, H23 1.082
C11: C6 1.396, C10 1.387, H24 1.082
C12: C5 1.494, C13 1.505, C14 1.504, H25 1.084
C13: C12 1.505, C14 1.501, H26 1.079, H27 1.080
C14: C12 1.504, C13 1.501, H28 1.081, H29 1.079

Double bonds: C1=C2, C4=C5
Aromatic bonds: C6:C7, C6:C11, C7:C8, C8:N9, N9:C10, C10:C11

C4=C5 E: C3 and C6 on opposite sides

SMILES: C=CC/C=C(/c1ccncc1)C1CC1